Bond strengths of C#Cc1ccncc1S (computed, gas phase, 298.15 K, ±2 kJ/mol)

{"bond": "C-C", "radicals_formed": "[C]#C + Sc1[c]ccnc1", "bond_dissociation_enthalpy_kj_per_mol": 585.3}
{"bond": "C-H", "radicals_formed": "[C]#Cc1ccncc1S + hydrogen atom ([H])", "bond_dissociation_enthalpy_kj_per_mol": 549.5}
{"bond": "C-H", "radicals_formed": "C#Cc1[c]cncc1S + hydrogen atom ([H])", "bond_dissociation_enthalpy_kj_per_mol": 477.5}
{"bond": "C-H", "radicals_formed": "C#Cc1c[c]ncc1S + hydrogen atom ([H])", "bond_dissociation_enthalpy_kj_per_mol": 454.1}
{"bond": "C-H", "radicals_formed": "C#Cc1ccn[c]c1S + hydrogen atom ([H])", "bond_dissociation_enthalpy_kj_per_mol": 449.8}
{"bond": "C-S", "radicals_formed": "C#Cc1[c]cncc1 + sulfanyl radical ([SH])", "bond_dissociation_enthalpy_kj_per_mol": 376.9}
{"bond": "S-H", "radicals_formed": "C#Cc1ccncc1[S] + hydrogen atom ([H])", "bond_dissociation_enthalpy_kj_per_mol": 345.6}